Reaction enthalpies from bond strengths (computed, isolated molecules, 298.15 K, bond dissociation enthalpies in kcal/mol, ±0.5 kcal/mol)

COc1cnc(C=O)nc1 + hydrogen bromide, Br -> COc1cnc(Br)nc1 + formaldehyde, C=O; broken C-C in COc1cnc(C=O)nc1 93.3, Br-H in hydrogen bromide, Br 87.2; formed C-Br in COc1cnc(Br)nc1 78.4, C-H in formaldehyde, C=O 88.1; ΔH 180.5 - 166.5 = 14.0 kcal/mol